Computed positions (Å), a molecule relaxed and distorted. Atoms in the order of the SMILES, hydrogens last

# CS(=O)(=O)[C@@H]1COC(=O)[C@H]1c1ccc(N)cc1

Relaxed:
{"atoms": ["C", "S", "O", "O", "C", "C", "O", "C", "O", "C", "C", "C", "C", "C", "N", "C", "C", "H", "H", "H", "H", "H", "H", "H", "H", "H", "H", "H", "H", "H"],
 "positions": [[2.659, 0.298, 0.144], [2.409, -0.621, -1.339], [3.413, -1.645, -1.412], [2.243, 0.301, -2.425], [0.854, -1.45, -1.079], [0.647, -2.519, -2.155], [-0.775, -2.686, -2.226], [-1.416, -1.603, -1.716], [-2.605, -1.521, -1.672], [-0.386, -0.576, -1.248], [-0.805, 0.235, -0.061], [-1.194, -0.379, 1.129], [-1.54, 0.372, 2.241], [-1.516, 1.77, 2.189], [-1.811, 2.525, 3.321], [-1.133, 2.388, 0.998], [-0.785, 1.625, -0.11], [2.742, -0.393, 0.978], [3.596, 0.833, 0.0], [1.834, 0.992, 0.285], [0.893, -1.903, -0.087], [1.091, -3.474, -1.9], [1.018, -2.185, -3.124], [-0.212, 0.083, -2.105], [-1.245, -1.459, 1.19], [-1.842, -0.122, 3.155], [-2.408, 2.065, 3.987], [-2.123, 3.461, 3.13], [-1.11, 3.468, 0.94], [-0.492, 2.123, -1.026]]}

2.674 eV higher:
{"atoms": ["C", "S", "O", "O", "C", "C", "O", "C", "O", "C", "C", "C", "C", "C", "N", "C", "C", "H", "H", "H", "H", "H", "H", "H", "H", "H", "H", "H", "H", "H"],
 "positions": [[2.659, 0.368, 0.128], [2.425, -0.552, -1.356], [3.342, -1.588, -1.379], [2.259, 0.413, -2.401], [0.808, -1.428, -1.128], [0.697, -2.594, -2.142], [-0.754, -2.742, -2.223], [-1.397, -1.606, -1.791], [-2.621, -1.482, -1.654], [-0.458, -0.58, -1.239], [-0.814, 0.276, -0.06], [-1.242, -0.324, 1.18], [-1.53, 0.294, 2.246], [-1.527, 1.786, 2.184], [-1.776, 2.482, 3.321], [-1.147, 2.466, 0.988], [-0.717, 1.616, -0.12], [2.755, -0.404, 0.999], [3.629, 0.801, -0.025], [1.896, 0.998, 0.36], [0.859, -1.904, -0.087], [1.037, -3.52, -1.879], [1.07, -2.19, -3.088], [-0.202, 0.133, -2.104], [-1.265, -1.407, 1.218], [-1.816, -0.116, 3.181], [-2.388, 2.033, 3.998], [-2.13, 3.538, 3.076], [-1.072, 3.414, 0.957], [-0.527, 2.075, -0.974]]}